# Conformers of N#CC[C@H]1C=C[C@@H](c2ccc(N)cc2)C=C1, calculated (gas phase, atoms numbered as in the SMILES, hydrogens last, machine-learned potential, ±0.004 eV)

{"conformer": "1", "shape": "C2-C3-C4-C5 -62°; C6-C7-C8-C9 64°; C10-C11-N12-H25 -26°", "relative_energy_ev": 0.000}
{"conformer": "2", "shape": "C2-C3-C4-C5 175°; C6-C7-C8-C9 -124°; C10-C11-N12-H25 -156°", "relative_energy_ev": 0.027}
{"conformer": "3", "shape": "C2-C3-C4-C5 60°; C6-C7-C8-C9 -124°; C10-C11-N12-H25 -156°", "relative_energy_ev": 0.028}
{"conformer": "4", "shape": "C2-C3-C4-C5 61°; C6-C7-C8-C9 49°; C10-C11-N12-H25 156°", "relative_energy_ev": 0.030}